**Isomers, computed (isolated molecules, 298.15 K)**

C10H12ClN3O2S (±0.7 kcal/mol)

| isomer | ΔH relative to the lowest isomer listed (kcal/mol) |
| --- | --- |
| N#CNc1nc2c(o1)SCC[C@](Cl)(CCO)C2 | 12.6 |
| C=C[C@]1(C)[C@@H](NC(=O)c2cnsn2)CO[C@H]1Cl | 0.0 |

C10H10FNO (±0.2 kcal/mol)

| isomer | ΔH relative to the lowest isomer listed (kcal/mol) |
| --- | --- |
| N[C@H](C=O)/C=C\c1ccc(F)cc1 | 1.5 |
| N[C@H](C=O)/C=C/c1ccc(F)cc1 | 0.0 |

C4H7BrO4 (±0.4 kcal/mol)

| isomer | ΔH relative to the lowest isomer listed (kcal/mol) |
| --- | --- |
| COOCC(=O)OCBr | 75.0 |
| CO[C@H](O)C(=O)OCBr | 15.2 |
| COCOC(=O)[C@H](O)Br | 12.4 |
| O=C(OCBr)[C@H](O)CO | 6.5 |
| O=C(OCCO)[C@H](O)Br | 5.8 |
| CO[C@](O)(CBr)C(=O)O | 0.0 |

C9H15N (±0.5 kcal/mol)

| isomer | ΔH relative to the lowest isomer listed (kcal/mol) |
| --- | --- |
| C1CC[C@]23CC[C@H]2N[C@@H]3C1 | 22.2 |
| C1CN[C@]23C[C@H]2CC[C@@H]3C1 | 2.3 |
| C1CN[C@H]2CC[C@@H]3C[C@@]32C1 | 1.9 |
| C=C[C@H]1C[C@H]2CCC[C@H]2N1 | 0.0 |

C7H16N2O2S (±0.5 kcal/mol)

| isomer | ΔH relative to the lowest isomer listed (kcal/mol) |
| --- | --- |
| CN(C)CNS(=O)(=O)CC1CC1 | 32.5 |
| CN(C)CN(C)/C=C/S(C)(=O)=O | 29.1 |
| CO[C@H]1CN[C@H](N)S[C@@H](OC)C1 | 27.1 |
| CN(C)CC(=O)N(C)C[S@](C)=O | 22.7 |
| CN(C)[C@H]1CCN(S(C)(=O)=O)C1 | 15.3 |
| COC[C@H](C(=O)NCS)N(C)C | 11.7 |
| NS(=O)(=O)C1CCCNCCC1 | 2.8 |
| CS(=O)(=O)[C@H]1CCC[C@@H](CN)N1 | 0.0 |

C5H9NO2 (±0.18 kcal/mol)

| isomer | ΔH relative to the lowest isomer listed (kcal/mol) |
| --- | --- |
| OC[C@H]1N[C@H]1[C@H]1CO1 | 4.2 |
| OC[C@H]1N[C@H]1[C@@H]1CO1 | 2.5 |
| OC[C@H]1N[C@@H]1[C@H]1CO1 | 0.6 |
| OC[C@H]1N[C@@H]1[C@@H]1CO1 | 0.0 |